Reaction enthalpies from bond strengths (computed, gas phase, 298.15 K, bond dissociation enthalpies in kJ/mol, from a machine-learned potential, ±2 kJ/mol)

CC(=O)NC[N+](=O)[O-] + hydrogen peroxide, OO -> methanol, CO + O=C(O)NC[N+](=O)[O-]
Broken: C-C in CC(=O)NC[N+](=O)[O-] 382.0, O-O in hydrogen peroxide, OO 209.5
Formed: C-O in methanol, CO 384.1, C-O in O=C(O)NC[N+](=O)[O-] 467.2
ΔH = 591.5 - 851.3 = -259.8 kJ/mol

CC(C)(C)CCO + methane, C -> CCC(C)(C)CCO + hydrogen, [H][H]
Broken: C-H in CC(C)(C)CCO 425.8, C-H in methane, C 438.0
Formed: C-C in CCC(C)(C)CCO 371.9, H-H in hydrogen, [H][H] 435.4
ΔH = 863.8 - 807.3 = 56.5 kJ/mol

CN(CCN)C(=O)CF + hydrogen peroxide, OO -> CN(CCO)C(=O)CF + hydroxylamine, NO
Broken: C-N in CN(CCN)C(=O)CF 365.6, O-O in hydrogen peroxide, OO 209.5
Formed: C-O in CN(CCO)C(=O)CF 404.8, N-O in hydroxylamine, NO 265.9
ΔH = 575.1 - 670.7 = -95.6 kJ/mol

CCC=C=CCC + chlorine, ClCl -> chloroethane, CCCl + CCC=C=CCl
Broken: C-C in CCC=C=CCC 328.5, Cl-Cl in chlorine, ClCl 242.0
Formed: C-Cl in chloroethane, CCCl 354.2, C-Cl in CCC=C=CCl 299.6
ΔH = 570.5 - 653.8 = -83.3 kJ/mol